Calculated positions (bohr), a molecule relaxed and distorted. Atoms in the order of the SMILES, hydrogens last

C#C[SiH2]OCN

0.0933 hartree higher:
Positions:
C1 1.618 5.222 -1.905
C2 2.207 3.241 -1.348
Si3 3.158 0.162 -0.143
O4 0.174 -1.819 -0.341
C5 -1.855 -1.200 1.553
N6 -3.890 -3.104 0.828
H7 1.427 7.215 -2.662
H8 4.341 -1.254 -2.048
H9 4.351 -0.164 2.232
H10 -1.188 -1.610 3.578
H11 -2.411 0.606 1.005
H12 -3.115 -4.589 1.276
H13 -4.450 -2.797 -1.179

Relaxed:
Positions:
C1 1.597 5.318 -1.896
C2 2.133 3.167 -1.313
Si3 2.895 -0.079 -0.411
O4 0.349 -1.811 -0.343
C5 -1.785 -1.232 1.230
N6 -3.782 -3.003 0.927
H7 1.135 7.203 -2.414
H8 4.586 -1.205 -2.295
H9 4.111 0.028 2.094
H10 -1.175 -1.243 3.199
H11 -2.471 0.649 0.744
H12 -3.194 -4.765 1.362
H13 -4.395 -3.021 -0.883